Calculated conformers (gas phase, atoms numbered as in the SMILES, hydrogens last, machine-learned potential, ±0.4 kJ/mol)

**C[C@H]1[C@H](C[C@@]2(N)CC[C@@H](NO)N2)CNC[C@@H]1B(O)O**

conformer: shape | relative energy (kJ/mol)
- 1: C2-C3-C4-C5 180°; C3-C4-C5-N6 -43°; C4-C5-N6-H27 -175°; C8-C9-N10-O11 -174°; C9-N10-O11-H35 -123°; C1 on C2 equatorial; C4 on C3 equatorial; B17 on C16 equatorial | 0.0
- 2: C2-C3-C4-C5 133°; C3-C4-C5-N6 172°; C4-C5-N6-H27 -52°; C8-C9-N10-O11 177°; C9-N10-O11-H35 -62°; C1 on C2 equatorial; C4 on C3 equatorial; B17 on C16 equatorial; hydrogen bond O11-H···N12 2.25 Å | 0.2
- 3: C2-C3-C4-C5 167°; C3-C4-C5-N6 -51°; C4-C5-N6-H27 -179°; C8-C9-N10-O11 177°; C9-N10-O11-H35 125°; C1 on C2 axial; C4 on C3 axial; B17 on C16 axial | 9.5
- 4: C2-C3-C4-C5 -71°; C3-C4-C5-N6 -69°; C4-C5-N6-H27 179°; C8-C9-N10-O11 -76°; C9-N10-O11-H35 127°; C1 on C2 equatorial; C4 on C3 equatorial; B17 on C16 equatorial | 11.6
- 5: C2-C3-C4-C5 -74°; C3-C4-C5-N6 53°; C4-C5-N6-H27 163°; C8-C9-N10-O11 -60°; C9-N10-O11-H35 56°; C1 on C2 equatorial; C4 on C3 equatorial; B17 on C16 equatorial | 34.5

**C[C@H]1[C@H](C[C@H]2CNCSC2)N[C@H]2[C@@H](OC(F)(F)F)N[C@@]12O**

- 1: C2-C3-C4-C5 -176°; C3-C4-C5-C6 -176°; C12-C13-O14-C15 -96°; C13-O14-C15-F16 -72°; N19-C20-O21-H41 -53°; C4 on C5 equatorial | 0.0
- 2: C2-C3-C4-C5 -176°; C3-C4-C5-C6 -177°; C12-C13-O14-C15 -167°; C13-O14-C15-F16 67°; N19-C20-O21-H41 160°; C4 on C5 equatorial | 0.6
- 3: C2-C3-C4-C5 161°; C3-C4-C5-C6 67°; C12-C13-O14-C15 -95°; C13-O14-C15-F16 -70°; N19-C20-O21-H41 158°; C4 on C5 equatorial | 4.6
- 4: C2-C3-C4-C5 64°; C3-C4-C5-C6 57°; C12-C13-O14-C15 -95°; C13-O14-C15-F16 -70°; N19-C20-O21-H41 -52°; C4 on C5 equatorial | 8.5
- 5: C2-C3-C4-C5 161°; C3-C4-C5-C6 61°; C12-C13-O14-C15 -92°; C13-O14-C15-F16 -66°; N19-C20-O21-H41 166° | 16.1